# Electron affinities of radicals, calculated (isolated molecules, 298.15 K, machine-learned potential, ±2 kJ/mol)

radical: anion; electron affinity (kJ/mol)
CN(C)c1cccc([N]CC2CC2)c1: CN(C)c1cccc([N-]CC2CC2)c1; 165.5